# Effects of one substituent, computed (isolated molecules, 298.15 K, from a machine-learned potential, ±3 kJ/mol)

## Hydrogenation of the C=C bond with [H][H]

substituent	molecule	product	reaction enthalpy (kJ/mol)
4-methoxyphenyl	C=CCc1ccc(OC)cc1	CCCc1ccc(OC)cc1	-126.5
ethynyl	allylacetylene (C#CCC=C)	C#CCCC	-129.1
4-fluorophenyl	C=CCc1ccc(F)cc1	CCCc1ccc(F)cc1	-127.1
4-nitrophenyl	C=CCc1ccc([N+](=O)[O-])cc1	CCCc1ccc([N+](=O)[O-])cc1	-128.3
hydroxy	allyl alcohol (C=CCO)	CCCO	-128.3

## Oxime formation with NO

substituent	molecule	product	reaction enthalpy (kJ/mol)
isopropenyl	C=C(C)C(O)C(=O)Cc1ccc(Cl)cc1	C=C(C)C(O)C(Cc1ccc(Cl)cc1)=NO + O	-38.6
methoxycarbonyl	COC(=O)C(O)C(=O)Cc1ccc(Cl)cc1	COC(=O)C(O)C(Cc1ccc(Cl)cc1)=NO + O	-35.4
bromo	O=C(Cc1ccc(Cl)cc1)C(O)Br	ON=C(Cc1ccc(Cl)cc1)C(O)Br + O	-43.1
silyl	O=C(Cc1ccc(Cl)cc1)C(O)[SiH3]	ON=C(Cc1ccc(Cl)cc1)C(O)[SiH3] + O	-36.5
H	O=C(CO)Cc1ccc(Cl)cc1	OCC(Cc1ccc(Cl)cc1)=NO + O	-40.7